Computed vibrations of Cc1snnc1NC(=O)[C@@H](C)S(N)(=O)=O, C6H10N4O3S2 (gas phase, harmonic)

Harmonic vibrations (cm^-1): 27, 36, 74, 84, 101, 130, 152, 196, 205, 206, 223, 270, 283, 303, 332, 353, 405, 414, 468, 472, 520, 538, 552, 562, 618, 658, 678, 686, 714, 770, 774, 857, 912, 933, 949, 1025, 1056, 1076, 1102, 1114, 1162, 1166, 1191, 1242, 1266, 1301, 1324, 1351, 1402, 1421, 1423, 1482, 1495, 1496, 1503, 1566, 1588, 1591, 1764, 3052, 3062, 3068, 3128, 3142, 3150, 3166, 3528, 3544, 3662
Zero-point energy: 114.5 kcal/mol
Entropy at 298.15 K (vibrations below 60 cm^-1 counted as 60): 524.0 J/(mol K)
Rotational constants (GHz): 1.114, 0.273, 0.238